Conformers, computed (isolated molecules, atoms numbered as in the SMILES, hydrogens last, ±0.1 kcal/mol)

**O=C(OCF)OCC(F)(F)F**

{"conformer": "1", "shape": "O1-C2-O3-C4 4°; C2-O3-C4-F5 82°; O1-C2-O6-C7 3°; C2-O6-C7-C8 101°; O6-C7-C8-F9 -180°", "relative_energy_kcal_per_mol": 0.00}
{"conformer": "2", "shape": "O1-C2-O3-C4 5°; C2-O3-C4-F5 82°; O1-C2-O6-C7 0°; C2-O6-C7-C8 178°; O6-C7-C8-F9 179°", "relative_energy_kcal_per_mol": 0.19}
{"conformer": "3", "shape": "O1-C2-O3-C4 -5°; C2-O3-C4-F5 -83°; O1-C2-O6-C7 2°; C2-O6-C7-C8 103°; O6-C7-C8-F9 -179°", "relative_energy_kcal_per_mol": 0.31}
{"conformer": "4", "shape": "O1-C2-O3-C4 0°; C2-O3-C4-F5 177°; O1-C2-O6-C7 3°; C2-O6-C7-C8 101°; O6-C7-C8-F9 -59°", "relative_energy_kcal_per_mol": 2.08}
{"conformer": "5", "shape": "O1-C2-O3-C4 0°; C2-O3-C4-F5 180°; O1-C2-O6-C7 0°; C2-O6-C7-C8 180°; O6-C7-C8-F9 -180°", "relative_energy_kcal_per_mol": 2.26}

**O=C(OCF)OCC1CCC1**

{"conformer": "1", "shape": "O1-C2-O3-C4 5°; C2-O3-C4-F5 83°; O1-C2-O6-C7 -1°; C2-O6-C7-C8 179°; O6-C7-C8-C9 -54°", "relative_energy_kcal_per_mol": 0.00}
{"conformer": "2", "shape": "O1-C2-O3-C4 4°; C2-O3-C4-F5 83°; O1-C2-O6-C7 -1°; C2-O6-C7-C8 180°; O6-C7-C8-C9 69°", "relative_energy_kcal_per_mol": 0.12}
{"conformer": "3", "shape": "O1-C2-O3-C4 6°; C2-O3-C4-F5 84°; O1-C2-O6-C7 1°; C2-O6-C7-C8 83°; O6-C7-C8-C9 170°", "relative_energy_kcal_per_mol": 0.13}
{"conformer": "4", "shape": "O1-C2-O3-C4 -5°; C2-O3-C4-F5 -83°; O1-C2-O6-C7 4°; C2-O6-C7-C8 94°; O6-C7-C8-C9 -177°", "relative_energy_kcal_per_mol": 0.19}
{"conformer": "5", "shape": "O1-C2-O3-C4 6°; C2-O3-C4-F5 83°; O1-C2-O6-C7 2°; C2-O6-C7-C8 96°; O6-C7-C8-C9 -178°", "relative_energy_kcal_per_mol": 0.29}

**O=C(OCF)OCc1cccs1**

{"conformer": "1", "shape": "O1-C2-O3-C4 -4°; C2-O3-C4-F5 -84°; O1-C2-O6-C7 -4°; C2-O6-C7-C8 -82°; O6-C7-C8-C9 93°", "relative_energy_kcal_per_mol": 0.00}
{"conformer": "2", "shape": "O1-C2-O3-C4 -3°; C2-O3-C4-F5 -83°; O1-C2-O6-C7 -1°; C2-O6-C7-C8 -84°; O6-C7-C8-C9 -101°", "relative_energy_kcal_per_mol": 0.14}
{"conformer": "3", "shape": "O1-C2-O3-C4 -5°; C2-O3-C4-F5 -84°; O1-C2-O6-C7 1°; C2-O6-C7-C8 85°; O6-C7-C8-C9 100°", "relative_energy_kcal_per_mol": 0.32}
{"conformer": "4", "shape": "O1-C2-O3-C4 4°; C2-O3-C4-F5 83°; O1-C2-O6-C7 0°; C2-O6-C7-C8 178°; O6-C7-C8-C9 105°", "relative_energy_kcal_per_mol": 1.00}
{"conformer": "5", "shape": "O1-C2-O3-C4 0°; C2-O3-C4-F5 -177°; O1-C2-O6-C7 4°; C2-O6-C7-C8 82°; O6-C7-C8-C9 -92°", "relative_energy_kcal_per_mol": 2.08}